Geometry of CC(=O)N[C@H]1CC[C@H](C(C)C)CC1, C11H21NO (computed, gas phase, Å, at the energy minimum)

34
CC(=O)N[C@H]1CC[C@H](C(C)C)CC1
H 2.125 0.965 0.241
H -2.760 0.641 1.748
H 2.078 -0.949 -2.230
H 3.780 -1.356 0.272
C -2.831 2.531 0.980
H -1.461 1.218 -0.792
H 1.274 -3.256 -1.889
H -4.324 2.040 2.492
H 0.164 0.780 1.733
H -0.404 -0.917 -1.834
H 1.275 -1.316 0.672
H -1.311 -1.190 1.068
H 0.088 2.267 0.787
H -3.481 3.585 2.705
C -1.393 -0.749 0.067
H 3.028 -3.267 -1.981
C 2.180 -2.916 -1.393
H -4.699 3.426 1.447
H -0.349 -2.374 -0.858
H 1.084 1.105 -1.164
H 3.768 0.082 -0.750
C -0.270 -1.288 -0.812
C 3.619 -0.995 -0.747
C -3.907 2.900 1.974
N -2.398 1.245 1.032
H 4.389 -1.437 -1.379
H -2.364 -1.041 -0.337
C 1.166 0.651 -0.170
C -1.318 0.763 0.191
H 2.233 -3.398 -0.414
C 0.048 1.180 0.720
O -2.381 3.339 0.185
C 2.232 -1.397 -1.241
C 1.119 -0.871 -0.322

Rotational constants (GHz): 2.229, 0.320, 0.296